Geometry and vibrations of Cc1cc([C@](C)(O)[C@H]2CC[C@@H](C)C2)c2c(c1)cc(F)n2/C=N\O, C18H23FN2O2, computed (isolated molecules, Å, at the energy minimum):

46
C18H23FN2O2
C 0.16 -0.73 0.70
H -2.34 3.13 -4.25
C -1.33 1.94 0.03
C -0.96 -0.80 1.53
H -1.90 -0.43 1.16
C 2.75 -2.13 2.87
C -1.22 0.71 -0.91
H -1.86 4.02 -0.45
O 1.20 0.72 -0.92
C -1.35 3.16 -0.89
H -2.26 1.89 0.60
H 3.14 -2.51 3.79
H -3.07 2.47 -1.95
H -0.32 1.46 -2.74
C -0.94 -1.31 2.84
H -1.85 0.62 -3.02
H -2.07 0.05 -0.75
H -2.34 4.53 -3.18
N 3.62 -2.28 -1.24
H -0.82 3.73 -3.60
F 4.73 -2.05 1.50
C 0.25 -1.76 3.36
C 1.40 -1.72 2.57
C 3.14 -1.29 -0.60
H 0.95 -1.92 -1.56
C 3.44 -1.89 1.74
H -0.53 1.98 0.77
H -2.98 -1.93 3.14
H -0.33 3.48 -1.13
H 3.94 -4.10 -1.12
O 3.53 -3.47 -0.52
H 1.19 1.39 -0.23
C 0.06 -0.13 -0.70
H 0.25 -0.80 -2.74
H -0.80 -1.80 -1.73
C -2.00 2.64 -2.17
N 2.67 -1.35 0.73
C 0.12 -1.23 -1.75
H -2.61 -0.33 3.77
C -1.32 1.29 -2.33
C 1.36 -1.23 1.25
H 0.30 -2.14 4.37
H 3.11 -0.34 -1.11
C -2.21 -1.33 3.64
H -2.04 -1.76 4.62
C -1.87 3.56 -3.37

Vibrational wavenumbers, cm⁻¹: 22, 42, 46, 51, 72, 82, 114, 123, 125, 171, 185, 193, 210, 228, 238, 244, 264, 272, 289, 303, 310, 324, 335, 352, 386, 387, 409, 418, 439, 443, 505, 521, 534, 569, 588, 610, 625, 637, 647, 662, 676, 707, 756, 774, 780, 838, 862, 867, 875, 882, 897, 898, 937, 942, 953, 963, 968, 974, 981, 1009, 1018, 1029, 1060, 1064, 1067, 1095, 1114, 1137, 1151, 1172, 1189, 1205, 1214, 1222, 1246, 1263, 1278, 1290, 1303, 1312, 1327, 1333, 1340, 1347, 1356, 1359, 1367, 1381, 1392, 1398, 1416, 1417, 1418, 1443, 1456, 1489, 1493, 1494, 1496, 1499, 1504, 1505, 1507, 1516, 1529, 1610, 1657, 1672, 1690, 3002, 3024, 3027, 3035, 3040, 3043, 3053, 3060, 3079, 3094, 3098, 3098, 3104, 3106, 3124, 3131, 3152, 3177, 3202, 3270, 3277, 3806, 3842
Zero-point energy: 1012 kJ/mol
Entropy at 298.15 K (vibrations below 60 cm^-1 counted as 60): 642.5 J/(mol K)
Rotational constants (GHz): 0.393, 0.180, 0.138